Calculated positions (Å), relaxed molecules. Atoms in no particular order

{"atoms": ["H", "H", "Si", "H", "C", "C", "H", "H", "Cl", "C", "C", "H", "H", "H", "H", "N", "C", "C", "C", "H", "C", "H", "H"],
 "positions": [[-0.179, 1.866, 0.702], [0.806, -2.05, 3.177], [-1.511, 2.989, -1.041], [-2.028, 2.589, -2.364], [1.416, -2.781, 1.258], [-0.392, 1.64, -0.354], [-0.663, -0.305, 2.22], [-1.346, 0.045, -1.434], [2.447, -3.999, 1.932], [1.305, -2.663, -0.12], [-0.111, -0.962, 1.559], [1.857, -3.33, -0.764], [-2.034, 0.343, 0.164], [0.386, -1.581, -1.724], [-2.644, 3.212, -0.119], [0.82, 1.579, -1.18], [0.474, -1.68, -0.65], [-1.099, 0.279, -0.398], [0.711, -1.937, 2.107], [1.448, 0.864, -0.83], [-0.243, -0.818, 0.177], [-0.744, 4.245, -1.173], [1.324, 2.455, -1.144]]}

Bonds of each atom but hydrogen, with their lengths:
Si3: H4 1.476, C6 1.883, H15 1.478, H22 1.478
C5: Cl9 1.732, C10 1.387, C19 1.389
C6: H1 1.101, Si3 1.883, N16 1.468, C18 1.534
Cl9: C5 1.732
C10: C5 1.387, H12 1.079, C17 1.392
C11: H7 1.083, C19 1.388, C21 1.396
N16: C6 1.468, H20 1.014, H23 1.011
C17: C10 1.392, H14 1.082, C21 1.393
C18: C6 1.534, H8 1.090, H13 1.093, C21 1.506
C19: H2 1.080, C5 1.389, C11 1.388
C21: C11 1.396, C17 1.393, C18 1.506

Aromatic bonds: C5:C10, C5:C19, C10:C17, C11:C19, C11:C21, C17:C21

C6 [C@@H]: H1, Si3, C18 clockwise seen from N16

SMILES: N[C@@H]([SiH3])Cc1ccc(Cl)cc1

Atoms in the order of the SMILES: N16, C6, Si3, C18, C21, C11, C19, C5, Cl9, C10, C17

{"atoms": ["C", "C", "C", "H", "H", "C", "H", "C", "C", "O", "O", "O", "N", "H", "H", "O", "H", "C", "C", "H", "C", "H", "C", "H", "C", "O", "H", "H"],
 "positions": [[0.817, 0.2, -0.907], [0.772, -1.664, -2.433], [-1.826, -0.988, 0.166], [0.21, 0.827, 4.96], [2.489, 1.538, -1.144], [-1.165, 0.676, 3.708], [-3.305, 1.205, 1.076], [1.946, -1.23, -3.025], [2.54, -0.074, -2.541], [-1.549, 0.151, 0.838], [4.253, -0.269, -4.068], [-0.232, 1.415, 4.335], [3.781, 0.397, -3.156], [2.402, -1.765, -3.842], [0.389, 0.752, -0.087], [-1.343, -0.49, 3.935], [-2.726, -1.507, 0.476], [-2.598, 0.631, 1.676], [-1.963, 1.5, 2.73], [-1.407, -2.426, -1.226], [-1.054, -1.494, -0.807], [0.296, -2.564, -2.798], [1.993, 0.646, -1.491], [-3.112, -0.21, 2.141], [0.182, -0.963, -1.369], [4.274, 1.429, -2.724], [-2.735, 2.022, 3.298], [-1.325, 2.258, 2.282]]}

Bonds of each atom but hydrogen, with their lengths:
C1: H15 1.077, C23 1.387, C25 1.403
C2: C8 1.385, H22 1.082, C25 1.404
C3: O10 1.351, H17 1.084, C21 1.341
C6: O12 1.345, O16 1.201, C19 1.507
C8: C2 1.385, C9 1.387, H14 1.078
C9: C8 1.387, N13 1.463, C23 1.386
O10: C3 1.351, C18 1.426
O11: N13 1.224
O12: H4 0.965, C6 1.345
N13: C9 1.463, O11 1.224, O26 1.223
O16: C6 1.201
C18: H7 1.091, O10 1.426, C19 1.506, H24 1.090
C19: C6 1.507, C18 1.506, H27 1.091, H28 1.087
C21: C3 1.341, H20 1.081, C25 1.458
C23: C1 1.387, H5 1.078, C9 1.386
C25: C1 1.403, C2 1.404, C21 1.458
O26: N13 1.223

Double bonds: C3=C21, C6=O16, O11=N13
Aromatic bonds: C1:C23, C1:C25, C2:C8, C2:C25, C8:C9, C9:C23

C3=C21 Z: O10 and C25 on the same side

SMILES: O=C(O)CCO/C=C\c1ccc([N+](=O)[O-])cc1

Atoms in the order of the SMILES: O16, C6, O12, C19, C18, O10, C3, C21, C25, C2, C8, C9, N13, O11, O26, C23, C1

{"atoms": ["H", "H", "H", "C", "F", "C", "C", "O", "H", "O", "H", "F", "H", "F", "H", "O", "H", "C", "C", "N", "O", "C", "C"],
 "positions": [[-1.631, -2.235, -0.812], [2.614, 0.667, -1.897], [-0.394, -0.404, 1.688], [1.23, 0.963, -0.31], [2.787, -1.967, -1.868], [-1.112, 1.562, 1.349], [-1.85, -1.96, 0.217], [-2.677, 0.212, -0.376], [-2.124, 1.914, 1.532], [1.655, 1.069, 0.806], [-2.826, -2.367, 0.47], [1.523, -1.85, -0.125], [1.066, -0.15, -2.133], [3.49, -0.966, -0.1], [-0.477, 1.849, 2.183], [0.163, 1.637, -0.787], [-1.097, -2.388, 0.873], [1.825, 0.105, -1.399], [2.42, -1.172, -0.859], [-1.092, 0.134, 1.208], [-0.93, 3.464, -0.101], [-1.925, -0.458, 0.306], [-0.637, 2.34, 0.134]]}

Bonds of each atom but hydrogen, with their lengths:
C4: O10 1.199, O16 1.349, C18 1.509
F5: C19 1.336
C6: H9 1.087, H15 1.087, N20 1.435, C23 1.519
C7: H1 1.087, H11 1.087, H17 1.087, C22 1.507
O8: C22 1.216
O10: C4 1.199
F12: C19 1.343
F14: C19 1.328
O16: C4 1.349, C23 1.408
C18: H2 1.089, C4 1.509, H13 1.086, C19 1.509
C19: F5 1.336, F12 1.343, F14 1.328, C18 1.509
N20: H3 1.004, C6 1.435, C22 1.363
O21: C23 1.185
C22: C7 1.507, O8 1.216, N20 1.363
C23: C6 1.519, O16 1.408, O21 1.185

Double bonds: C4=O10, O8=C22, O21=C23

SMILES: CC(=O)NCC(=O)OC(=O)CC(F)(F)F

Atoms in the order of the SMILES: C7, C22, O8, N20, C6, C23, O21, O16, C4, O10, C18, C19, F5, F12, F14

{"atoms": ["C", "H", "Br", "H", "Cl", "C", "N", "H"],
 "positions": [[-0.14, 0.456, -0.858], [-0.02, -0.425, 2.361], [0.943, -2.032, 0.661], [0.915, 0.415, -1.121], [-0.822, 1.905, -1.621], [0.087, -0.427, 1.286], [-0.308, 0.514, 0.567], [-0.655, -0.405, -1.277]]}

Bonds of each atom but hydrogen, with their lengths:
C1: H4 1.088, Cl5 1.774, N7 1.436, H8 1.087
Br3: C6 1.923
Cl5: C1 1.774
C6: H2 1.080, Br3 1.923, N7 1.248
N7: C1 1.436, C6 1.248

Double bond: C6=N7

N7=C6 Z: C1 and Br3 on the same side

SMILES: ClC/N=C\Br

Atoms in the order of the SMILES: Cl5, C1, N7, C6, Br3

{"atoms": ["O", "H", "O", "H", "C", "O", "H", "H", "H", "H", "H", "C", "C", "C", "H", "H", "C", "C", "H", "H", "H", "O"],
 "positions": [[-1.461, -1.265, -0.13], [-0.927, 1.683, -1.682], [0.349, 0.135, -1.826], [2.305, -1.061, 2.365], [-1.747, 0.053, -0.607], [1.473, -0.423, 0.582], [1.152, 1.055, 1.983], [-3.214, -1.423, -1.323], [0.924, -2.02, 1.775], [-0.251, 0.015, 1.628], [0.776, -0.483, -1.215], [1.813, -1.462, 1.475], [0.614, 0.525, 1.191], [0.155, 1.528, 0.147], [-2.488, 0.585, -0.017], [1.693, 1.784, -0.97], [-2.177, -1.116, -1.365], [-0.561, 0.878, -1.042], [-0.541, 2.211, 0.639], [-1.614, -1.392, -2.245], [2.499, -2.125, 0.955], [1.228, 2.319, -0.318]]}

Bonds of each atom but hydrogen, with their lengths:
O1: C5 1.431, C17 1.435
O3: H11 0.968, C18 1.412
C5: O1 1.431, H15 1.086, C17 1.458, C18 1.509
O6: C12 1.412, C13 1.417
C12: H4 1.093, O6 1.412, H9 1.092, H21 1.087
C13: O6 1.417, H7 1.094, H10 1.095, C14 1.519
C14: C13 1.519, C18 1.533, H19 1.092, O22 1.412
C17: O1 1.435, C5 1.458, H8 1.082, H20 1.081
C18: H2 1.092, O3 1.412, C5 1.509, C14 1.533
O22: C14 1.412, H16 0.963

C14 [C@@H]: H19, O22, C18 clockwise seen from C13
C18 [C@@H]: H2, O3, C5 clockwise seen from C14

SMILES: COC[C@@H](O)[C@@H](O)[C@H]1CO1

Atoms in the order of the SMILES: C12, O6, C13, C14, O22, C18, O3, C5, C17, O1

{"atoms": ["H", "N", "H", "H", "H", "H", "H", "H", "H", "C", "C", "F", "H", "F", "C", "F", "C", "H", "H", "C", "C", "H", "C"],
 "positions": [[-0.978, 1.1, -0.685], [0.778, 0.826, 0.448], [2.503, 1.84, -0.146], [-1.845, -2.429, -0.093], [1.752, 0.86, -1.404], [-0.938, -0.889, 1.628], [-2.598, -1.07, -0.946], [1.415, 2.096, 1.972], [1.022, 2.413, -0.943], [0.684, -1.945, -0.748], [-0.415, -0.952, -1.013], [1.876, -1.516, -1.177], [-0.43, -0.789, -2.089], [0.815, -2.269, 0.541], [0.482, 1.732, 1.546], [0.43, -3.091, -1.407], [-1.452, -0.392, 0.809], [-0.07, 1.21, 2.323], [-0.11, 2.602, 1.218], [-0.446, 0.317, -0.116], [-1.746, -1.377, -0.345], [-2.278, 0.2, 1.192], [1.551, 1.523, -0.568]]}

Bonds of each atom but hydrogen, with their lengths:
N2: C15 1.454, C20 1.441, C23 1.455
C10: C11 1.505, F12 1.338, F14 1.336, F16 1.346
C11: C10 1.505, H13 1.088, C20 1.554, C21 1.549
F12: C10 1.338
F14: C10 1.336
C15: N2 1.454, H8 1.088, H18 1.087, H19 1.102
F16: C10 1.346
C17: H6 1.087, C20 1.540, C21 1.545, H22 1.086
C20: H1 1.104, N2 1.441, C11 1.554, C17 1.540
C21: H4 1.086, H7 1.087, C11 1.549, C17 1.545
C23: N2 1.455, H3 1.089, H5 1.086, H9 1.101

SMILES: CN(C)[C@@H]1CC[C@@H]1C(F)(F)F

Atoms in the order of the SMILES: C15, N2, C23, C20, C17, C21, C11, C10, F14, F16, F12